Electron affinities of radicals (computed, gas phase, 298.15 K, ±0.5 kcal/mol):

radical: anion; electron affinity (kcal/mol)
[NH]Cc1csnn1: [NH-]Cc1csnn1; 30.1
C=CC=NC(=O)[CH]C=O: C=CC=NC(=O)[CH-]C=O; 70.7
[NH]c1cnc(Cl)nc1: [NH-]c1cnc(Cl)nc1; 56.1
[S]c1nc(Br)c[nH]1: [S-]c1nc(Br)c[nH]1; 61.6
SC1=NC(Br)=C[N]1: Sc1nc(Br)c[n-]1; 65.6
O=NOC[CH]C(=O)O: O=NOC[CH-]C(=O)O; 56.7
[O]C(=O)CCON=O: O=NOCCC(=O)[O-]; 87.6
CC(C[NH])c1nnco1: CC(C[NH-])c1nnco1; 28.7
CC(C)CC[CH]C#N: CC(C)CC[CH-]C#N; 33.1